Enthalpies of isomers of C9H16FN3O3, calculated (gas phase, 298.15 K, ±1.1 kJ/mol)

isomer                               relative enthalpy (kJ/mol)
NCO[C@@]1(F)CCCCN(C=O)[C@H]1C(N)=O   0.0
NCO[C@@]1(F)CCCCN(C=O)[C@@H]1C(N)=O  1.4